Computed conformers (gas phase, atoms numbered as in the SMILES, hydrogens last, from a machine-learned potential, ±0.4 kJ/mol):

N#CC[C@H]1C(=O)OC[C@H]1CCO

conformer: shape | relative energy (kJ/mol)
- 1: C2-C3-C4-C5 179°; C8-C9-C10-C11 47°; C9-C10-C11-O12 69°; C10-C11-O12-H23 -160° | 0.0
- 2: C2-C3-C4-C5 -176°; C8-C9-C10-C11 -84°; C9-C10-C11-O12 60°; C10-C11-O12-H23 179° | 2.9
- 3: C2-C3-C4-C5 -174°; C8-C9-C10-C11 -74°; C9-C10-C11-O12 -57°; C10-C11-O12-H23 -63° | 3.0
- 4: C2-C3-C4-C5 174°; C8-C9-C10-C11 -162°; C9-C10-C11-O12 60°; C10-C11-O12-H23 -159° | 6.7
- 5: C2-C3-C4-C5 -180°; C8-C9-C10-C11 -74°; C9-C10-C11-O12 179°; C10-C11-O12-H23 177° | 8.1

N#CC[C@H]1C(=O)OC[C@@H]1CCO

- 1: C2-C3-C4-C5 -87°; C8-C9-C10-C11 166°; C9-C10-C11-O12 72°; C10-C11-O12-H23 -176° | 0.0
- 2: C2-C3-C4-C5 -74°; C8-C9-C10-C11 68°; C9-C10-C11-O12 -64°; C10-C11-O12-H23 -179° | 0.3
- 3: C2-C3-C4-C5 174°; C8-C9-C10-C11 68°; C9-C10-C11-O12 -63°; C10-C11-O12-H23 -79° | 0.4
- 4: C2-C3-C4-C5 -74°; C8-C9-C10-C11 -73°; C9-C10-C11-O12 -75°; C10-C11-O12-H23 -174° | 4.8
- 5: C2-C3-C4-C5 -66°; C8-C9-C10-C11 -175°; C9-C10-C11-O12 -52°; C10-C11-O12-H23 -169° | 5.8

N#CC[C@H]1C(=O)OC[C@H]1CF

- 1: C2-C3-C4-C5 179°; C8-C9-C10-F11 59° | 0.0
- 2: C2-C3-C4-C5 172°; C8-C9-C10-F11 -179° | 5.3
- 3: C2-C3-C4-C5 -61°; C8-C9-C10-F11 179° | 6.8
- 4: C2-C3-C4-C5 170°; C8-C9-C10-F11 55° | 8.3
- 5: C2-C3-C4-C5 -61°; C8-C9-C10-F11 -63° | 11.9

N#CC[C@H]1C(=O)OC[C@H]1Cl

conformer: shape; relative energy (kJ/mol)
- 1: C2-C3-C4-C5 177°; 0.0
- 2: C2-C3-C4-C5 -59°; 9.9
- 3: C2-C3-C4-C5 79°; 10.9
- 4: C2-C3-C4-C5 164°; 15.3
- 5: C2-C3-C4-C5 -48°; 18.5

N#CC[C@H]1C(=O)OC[C@@H]1Cl

- 1: C2-C3-C4-C5 -68°; 0.0
- 2: C2-C3-C4-C5 173°; 5.4
- 3: C2-C3-C4-C5 -68°; 6.5
- 4: C2-C3-C4-C5 -177°; 8.1
- 5: C2-C3-C4-C5 76°; 9.8

N#CC[C@H]1C(=O)OC[C@H]1[SiH3]

- 1: C2-C3-C4-C5 178°; 0.0
- 2: C2-C3-C4-C5 171°; 3.6
- 3: C2-C3-C4-C5 -61°; 4.0
- 4: C2-C3-C4-C5 -57°; 10.2
- 5: C2-C3-C4-C5 76°; 12.0